Calculated effects of one substituent (isolated molecules, 298.15 K, from a machine-learned potential, ±0.6 kcal/mol)

**Bond dissociation enthalpy**

substituent: molecule, product, bond dissociation enthalpy (kcal/mol)
- hydroxy: Oc1cccc2ccccc12, Oc1cccc2c[c]ccc12 + [H], 112.7
- hydroxymethyl: OCc1cccc2ccccc12, OCc1cccc2c[c]ccc12 + [H], 112.8
- H: c1ccc2ccccc2c1, [c]1ccc2ccccc2c1 + [H], 112.8
- cyclopropyl: c1ccc2c(C3CC3)cccc2c1, [c]1ccc2c(C3CC3)cccc2c1 + [H], 112.8
- phenyl: c1ccc(-c2cccc3ccccc23)cc1, [c]1ccc2c(-c3ccccc3)cccc2c1 + [H], 112.8
- amino: Nc1cccc2ccccc12, Nc1cccc2c[c]ccc12 + [H], 112.8
- acetyl: CC(=O)c1cccc2ccccc12, CC(=O)c1cccc2c[c]ccc12 + [H], 112.8
- formyl: O=Cc1cccc2ccccc12, O=Cc1cccc2c[c]ccc12 + [H], 112.8
- acetoxy: CC(=O)Oc1cccc2ccccc12, CC(=O)Oc1cccc2c[c]ccc12 + [H], 112.8
- fluoro: Fc1cccc2ccccc12, Fc1cccc2c[c]ccc12 + [H], 112.9
- ethynyl: C#Cc1cccc2ccccc12, C#Cc1cccc2c[c]ccc12 + [H], 112.9
- aminomethyl: NCc1cccc2ccccc12, NCc1cccc2c[c]ccc12 + [H], 112.9
- methylthio: CSc1cccc2ccccc12, CSc1cccc2c[c]ccc12 + [H], 112.9
- mercapto: Sc1cccc2ccccc12, Sc1cccc2c[c]ccc12 + [H], 113.0
- bromo: Brc1cccc2ccccc12, Brc1cccc2c[c]ccc12 + [H], 113.0
- trifluoromethyl: FC(F)(F)c1cccc2ccccc12, FC(F)(F)c1cccc2c[c]ccc12 + [H], 113.1
- acetamido: CC(=O)Nc1cccc2ccccc12, CC(=O)Nc1cccc2c[c]ccc12 + [H], 113.1
- cyano: N#Cc1cccc2ccccc12, N#Cc1cccc2c[c]ccc12 + [H], 113.1
- methylsulfonyl: CS(=O)(=O)c1cccc2ccccc12, CS(=O)(=O)c1cccc2c[c]ccc12 + [H], 113.1
- nitro: O=[N+]([O-])c1cccc2ccccc12, O=[N+]([O-])c1cccc2c[c]ccc12 + [H], 113.1

**Deprotonation enthalpy**

substituent: molecule, product, deprotonation enthalpy (kcal/mol)
- methylsulfonyl: CC(C)(C)C1CCN(S(C)(=O)=O)C(=O)C1, CC(C)(C)C1[CH-]C(=O)N(S(C)(=O)=O)CC1, 353.8
- cyano: CC(C)(C)C1CCN(C#N)C(=O)C1, CC(C)(C)C1[CH-]C(=O)N(C#N)CC1, 354.0
- formyl: CC(C)(C)C1CCN(C=O)C(=O)C1, CC(C)(C)C1[CH-]C(=O)N(C=O)CC1, 354.8
- carbamoyl: CC(C)(C)C1CCN(C(N)=O)C(=O)C1, CC(C)(C)C1[CH-]C(=O)N(C(N)=O)CC1, 355.9
- acetyl: CC(=O)N1CCC(C(C)(C)C)CC1=O, CC(=O)N1CCC(C(C)(C)C)[CH-]C1=O, 356.7
- trifluoromethyl: CC(C)(C)C1CCN(C(F)(F)F)C(=O)C1, CC(C)(C)C1[CH-]C(=O)N(C(F)(F)F)CC1, 359.7
- acetoxy: CC(=O)ON1CCC(C(C)(C)C)CC1=O, CC(=O)ON1CCC(C(C)(C)C)[CH-]C1=O, 360.4
- acetamido: CC(=O)NN1CCC(C(C)(C)C)CC1=O, CC(=O)NN1CCC(C(C)(C)C)[CH-]C1=O, 361.6
- bromo: CC(C)(C)C1CCN(Br)C(=O)C1, CC(C)(C)C1[CH-]C(=O)N(Br)CC1, 363.2
- hydroxy: CC(C)(C)C1CCN(O)C(=O)C1, CC(C)(C)C1[CH-]C(=O)N(O)CC1, 363.3
- chloro: CC(C)(C)C1CCN(Cl)C(=O)C1, CC(C)(C)C1[CH-]C(=O)N(Cl)CC1, 363.6
- ethynyl: C#CN1CCC(C(C)(C)C)CC1=O, C#CN1CCC(C(C)(C)C)[CH-]C1=O, 363.6
- phenyl: CC(C)(C)C1CCN(c2ccccc2)C(=O)C1, CC(C)(C)C1[CH-]C(=O)N(c2ccccc2)CC1, 365.1
- hydroxymethyl: CC(C)(C)C1CCN(CO)C(=O)C1, CC(C)(C)C1[CH-]C(=O)N(CO)CC1, 365.2
- aminomethyl: CC(C)(C)C1CCN(CN)C(=O)C1, CC(C)(C)C1[CH-]C(=O)N(CN)CC1, 369.1
- amino: CC(C)(C)C1CCN(N)C(=O)C1, CC(C)(C)C1[CH-]C(=O)N(N)CC1, 369.6
- dimethylamino: CN(C)N1CCC(C(C)(C)C)CC1=O, CN(C)N1CCC(C(C)(C)C)[CH-]C1=O, 370.5
- cyclopropyl: CC(C)(C)C1CCN(C2CC2)C(=O)C1, CC(C)(C)C1[CH-]C(=O)N(C2CC2)CC1, 371.8
- methyl: CN1CCC(C(C)(C)C)CC1=O, CN1CCC(C(C)(C)C)[CH-]C1=O, 373.4
- ethyl: CCN1CCC(C(C)(C)C)CC1=O, CCN1CCC(C(C)(C)C)[CH-]C1=O, 373.7

**Proton affinity**

substituent: molecule, product, proton affinity (kcal/mol)
- cyano: N#Cc1ccc([N+](=O)[O-])nn1, N#Cc1ccc([N+](=O)[O-])n[nH+]1, 191.6
- nitro: O=[N+]([O-])c1ccc([N+](=O)[O-])nn1, O=[N+]([O-])c1ccc([N+](=O)[O-])[nH+]n1, 191.9
- formyl: O=Cc1ccc([N+](=O)[O-])nn1, O=Cc1ccc([N+](=O)[O-])n[nH+]1, 199.2
- chloro: O=[N+]([O-])c1ccc(Cl)nn1, O=[N+]([O-])c1ccc(Cl)[nH+]n1, 200.2
- carbamoyl: NC(=O)c1ccc([N+](=O)[O-])nn1, NC(=O)c1ccc([N+](=O)[O-])n[nH+]1, 201.6
- bromo: O=[N+]([O-])c1ccc(Br)nn1, O=[N+]([O-])c1ccc(Br)[nH+]n1, 201.6
- carboxy: O=C(O)c1ccc([N+](=O)[O-])nn1, O=C(O)c1ccc([N+](=O)[O-])n[nH+]1, 201.7
- acetyl: CC(=O)c1ccc([N+](=O)[O-])nn1, CC(=O)c1ccc([N+](=O)[O-])n[nH+]1, 203.8
- H: O=[N+]([O-])c1cccnn1, O=[N+]([O-])c1ccc[nH+]n1, 204.1
- methoxy: COc1ccc([N+](=O)[O-])nn1, COc1ccc([N+](=O)[O-])n[nH+]1, 207.3
- methoxycarbonyl: COC(=O)c1ccc([N+](=O)[O-])nn1, COC(=O)c1ccc([N+](=O)[O-])n[nH+]1, 208.2
- methylthio: CSc1ccc([N+](=O)[O-])nn1, CSc1ccc([N+](=O)[O-])n[nH+]1, 209.6
- vinyl: C=Cc1ccc([N+](=O)[O-])nn1, C=Cc1ccc([N+](=O)[O-])n[nH+]1, 210.1
- acetoxy: CC(=O)Oc1ccc([N+](=O)[O-])nn1, CC(=O)Oc1ccc([N+](=O)[O-])n[nH+]1, 210.4
- amino: Nc1ccc([N+](=O)[O-])nn1, Nc1ccc([N+](=O)[O-])n[nH+]1, 211.9
- hydroxymethyl: O=[N+]([O-])c1ccc(CO)nn1, O=[N+]([O-])c1ccc(CO)[nH+]n1, 212.2
- cyclopropyl: O=[N+]([O-])c1ccc(C2CC2)nn1, O=[N+]([O-])c1ccc(C2CC2)[nH+]n1, 212.7
- isopropyl: CC(C)c1ccc([N+](=O)[O-])nn1, CC(C)c1ccc([N+](=O)[O-])n[nH+]1, 212.7
- aminomethyl: NCc1ccc([N+](=O)[O-])nn1, NCc1ccc([N+](=O)[O-])n[nH+]1, 217.4
- dimethylamino: CN(C)c1ccc([N+](=O)[O-])nn1, CN(C)c1ccc([N+](=O)[O-])n[nH+]1, 219.8